## Electron affinities of radicals (computed, isolated molecules, 298.15 K, ±0.4 kcal/mol)

radical: anion | electron affinity (kcal/mol)
C=CC[N]CC: C=CC[N-]CC | 20.4
[CH2]S(=O)C(=C)C1CO1: C=C(C1CO1)S([CH2-])=O | 47.7
CC(C)(F)[CH]C=O: CC(C)(F)[CH-]C=O | 49.2
[CH2]C(=O)C1C=CCOO1: [CH2-]C(=O)C1C=CCOO1 | 49.4